**Tautomers, calculated (gas phase, 298.15 K, ±0.014 to 0.04 eV)**

tautomer A	tautomer B	ΔH (A to B) (eV)	ΔG (A to B) (eV)
CN=c1cc[nH]nc1	CNc1ccnnc1	-0.329	-0.326
CN=c1cc[nH]nc1C#CC(c1ccncn1)S(N)(=O)=O	CNc1ccnnc1C#CC(c1ccncn1)S(N)(=O)=O	-0.373	-0.402
CN=c1ccnn[nH]1	CNc1ccnnn1	-0.398	-0.410
CN=c1cc[nH]nn1	CNc1ccnnn1	-0.581	-0.567
CN=c1cc[nH]o1	CNc1ccno1	-0.764	-0.756
CN=C1CC=NO1	CNc1ccno1	-0.412	-0.386
CN=C1CC=NS1	CNc1ccns1	-0.479	-0.445
CN=c1cc[nH]s1	CNc1ccns1	-0.605	-0.594
CN=c1ccs[nH]1	CNc1ccsn1	-0.904	-0.871
CNc1cnn[nH]1	CNc1cn[nH]n1	-0.246	-0.245
CN=c1cn[nH][nH]1	CNc1cn[nH]n1	-1.040	-1.049
CNc1c[nH]nn1	CNc1cn[nH]n1	-0.167	-0.167
CN=C1C=NC(C(=O)C2(B(O)O)CCC2(O)OC)=CC1C	CNc1cnc(C(=O)C2(B(O)O)CCC2(O)OC)cc1C	-1.737	-1.684
CN=C1C=NC(C(=O)C2(B(O)O)CCC2(O)OC)C=C1C	CNc1cnc(C(=O)C2(B(O)O)CCC2(O)OC)cc1C	-1.440	-1.447
CN=C1C=NC(=C(O)C2(B(O)O)CCC2(O)OC)C=C1C	CNc1cnc(C(=O)C2(B(O)O)CCC2(O)OC)cc1C	-1.228	-1.205
CNc1c[nH]cn1	CNc1cnc[nH]1	0.141	0.138
CN=c1cncc(SC)[nH]1	CNc1cncc(SC)n1	-0.732	-0.736
CN=c1cncc[nH]1	CNc1cnccn1	-0.628	-0.641
CNc1cncnc1C#Cc1ccccc1CN=C1CC(C)=CN1	CNc1cncnc1C#Cc1ccccc1CNc1cc(C)c[nH]1	-0.148	-0.156
CNc1cncnc1C#Cc1ccccc1CNC1=NC=C(C)C1	CNc1cncnc1C#Cc1ccccc1CNc1cc(C)c[nH]1	-0.214	-0.208